**Isomers of C13H21BrN4O2 (calculated, isolated molecules, 298.15 K, ±0.3 kcal/mol)**

isomer: ΔH relative to the lowest isomer listed (kcal/mol)
CNC(NC)(c1cnc(O)c(/C=N/O)c1Br)C(C)(C)C: 0.0
CNC(NC)(c1cnc(O)c(/C=N\O)c1Br)C(C)(C)C: 2.5